Computed proton affinities (isolated molecules, 298.15 K, machine-learned potential, ±0.4 kcal/mol):

CC(=N)S

ion formed: atom, proton affinity (kcal/mol)
CC(=[NH2+])S: N, 219.4
CC(=N)[SH2+]: S, 180.5

CC(=N)S(C)(=O)=O

CC(=[NH2+])S(C)(=O)=O: N, 207.0
CC(=N)S(C)(=O)=[OH+]: O, 194.1

CC(=N)[N+](=O)[O-]

CC(=[NH2+])[N+](=O)[O-]: N, 194.3

CC(=N)[SiH3]

CC(=[NH2+])[SiH3]: N, 222.1

CC(=N)c1ccc(C#N)cc1

CC(=[NH2+])c1ccc(C#N)cc1: N, 219.6
CC(=N)c1ccc(C#[NH+])cc1: N, 195.6

CC(=N)c1ccc(C(F)(F)F)cc1

CC(=[NH2+])c1ccc(C(F)(F)F)cc1: N, 222.1